## Reaction thermochemistry, computed (isolated molecules, 298.15 K, ±0.6 kcal/mol)

{"reaction": "CC1(Cl)CCO1 + hydrogen chloride (Cl) → CC1CCO1 + chlorine (ClCl)", "type": "reverse of the chlorination of a saturated carbon", "reaction_enthalpy_kcal_per_mol": 35.6, "delta_g_kcal_per_mol": 34.7, "log10_k": -25.5}
{"reaction": "ClCC1CCO1 + hydrogen chloride (Cl) → CC1CCO1 + chlorine (ClCl)", "type": "reverse of the chlorination of a saturated carbon", "reaction_enthalpy_kcal_per_mol": 28.0, "delta_g_kcal_per_mol": 27.8, "log10_k": -20.4}
{"reaction": "ClCCC1CCO1 + hydrogen chloride (Cl) → CCC1CCO1 + chlorine (ClCl)", "type": "reverse of the chlorination of a saturated carbon", "reaction_enthalpy_kcal_per_mol": 28.8, "delta_g_kcal_per_mol": 28.3, "log10_k": -20.8}
{"reaction": "CCC1CC(Cl)O1 + hydrogen chloride (Cl) → CCC1CCO1 + chlorine (ClCl)", "type": "reverse of the chlorination of a saturated carbon", "reaction_enthalpy_kcal_per_mol": 34.7, "delta_g_kcal_per_mol": 34.0, "log10_k": -24.9}
{"reaction": "ethane (CC) + CC1CCO1 → CCC1CCO1 + methane (C)", "type": "reverse of the exchange of groups with methane", "reaction_enthalpy_kcal_per_mol": -2.9, "delta_g_kcal_per_mol": -2.2, "log10_k": 1.6}
{"reaction": "CC1CCO1 + methyl formate (COC=O) → COC(=O)C1CCO1 + methane (C)", "type": "reverse of the exchange of groups with methane", "reaction_enthalpy_kcal_per_mol": -4.0, "delta_g_kcal_per_mol": -2.1, "log10_k": 1.5}
{"reaction": "methanol (CO) + O=C(O)C1CCO1 → COC(=O)C1CCO1 + water (O)", "type": "reverse of the hydrolysis of the C(=O)-O bond", "reaction_enthalpy_kcal_per_mol": -3.0, "delta_g_kcal_per_mol": -1.9, "log10_k": 1.4}
{"reaction": "COC(=O)C1(Cl)CCO1 + hydrogen chloride (Cl) → COC(=O)C1CCO1 + chlorine (ClCl)", "type": "reverse of the chlorination of a saturated carbon", "reaction_enthalpy_kcal_per_mol": 32.5, "delta_g_kcal_per_mol": 31.9, "log10_k": -23.4}
{"reaction": "COC(=O)C1CC(Cl)O1 + hydrogen chloride (Cl) → COC(=O)C1CCO1 + chlorine (ClCl)", "type": "reverse of the chlorination of a saturated carbon", "reaction_enthalpy_kcal_per_mol": 33.8, "delta_g_kcal_per_mol": 33.1, "log10_k": -24.2}
{"reaction": "COc1ccc(C2CCO2)cc1Cl + hydrogen chloride (Cl) → COc1ccc(C2CCO2)cc1 + chlorine (ClCl)", "type": "reverse of the chlorination of the aromatic ring", "reaction_enthalpy_kcal_per_mol": 27.8, "delta_g_kcal_per_mol": 27.3, "log10_k": -20.0}
{"reaction": "COc1ccc(C2CCO2)cc1[N+](=O)[O-] + water (O) → COc1ccc(C2CCO2)cc1 + nitric acid (O[N+](=O)[O-])", "type": "reverse of the nitration of the aromatic ring with nitric acid", "reaction_enthalpy_kcal_per_mol": 25.0, "delta_g_kcal_per_mol": 23.8, "log10_k": -17.5}
{"reaction": "COc1ccc(C2CCO2)c([N+](=O)[O-])c1 + water (O) → COc1ccc(C2CCO2)cc1 + nitric acid (O[N+](=O)[O-])", "type": "reverse of the nitration of the aromatic ring with nitric acid", "reaction_enthalpy_kcal_per_mol": 30.1, "delta_g_kcal_per_mol": 28.3, "log10_k": -20.7}
{"reaction": "COc1ccc(C2(Cl)CCO2)cc1 + hydrogen chloride (Cl) → COc1ccc(C2CCO2)cc1 + chlorine (ClCl)", "type": "reverse of the chlorination of a saturated carbon", "reaction_enthalpy_kcal_per_mol": 34.3, "delta_g_kcal_per_mol": 33.6, "log10_k": -24.6}
{"reaction": "CP(C)C1CC(Cl)O1 + hydrogen chloride (Cl) → CP(C)C1CCO1 + chlorine (ClCl)", "type": "reverse of the chlorination of a saturated carbon", "reaction_enthalpy_kcal_per_mol": 34.5, "delta_g_kcal_per_mol": 33.6, "log10_k": -24.6}
{"reaction": "CP(C)C1(Cl)CCO1 + hydrogen chloride (Cl) → CP(C)C1CCO1 + chlorine (ClCl)", "type": "reverse of the chlorination of a saturated carbon", "reaction_enthalpy_kcal_per_mol": 34.3, "delta_g_kcal_per_mol": 33.5, "log10_k": -24.6}
{"reaction": "ClCSC1CCO1 + hydrogen chloride (Cl) → CSC1CCO1 + chlorine (ClCl)", "type": "reverse of the chlorination of a saturated carbon", "reaction_enthalpy_kcal_per_mol": 27.3, "delta_g_kcal_per_mol": 26.7, "log10_k": -19.5}
{"reaction": "CSC1OCC1Cl + hydrogen chloride (Cl) → CSC1CCO1 + chlorine (ClCl)", "type": "reverse of the chlorination of a saturated carbon", "reaction_enthalpy_kcal_per_mol": 28.4, "delta_g_kcal_per_mol": 28.3, "log10_k": -20.7}
{"reaction": "CS(=O)C1CCO1 + water (O) → CSC1CCO1 + hydrogen peroxide (OO)", "type": "reverse of the oxidation of the sulfur atom with hydrogen peroxide", "reaction_enthalpy_kcal_per_mol": 51.4, "delta_g_kcal_per_mol": 49.5, "log10_k": -36.3}